Relaxed molecules, computed positions (Å). Atoms in the order of the SMILES, hydrogens last

# CN(C)/N=C/C=C/C(F)F

atom x y z
C1 0.280 -0.688 2.553
N2 1.316 -0.219 1.660
C3 2.284 0.687 2.245
N4 0.988 0.144 0.401
C5 -0.142 -0.220 -0.107
C6 -0.411 0.128 -1.486
C7 -1.537 -0.201 -2.128
C8 -1.767 0.180 -3.541
F9 -1.997 -0.927 -4.303
F10 -2.885 0.952 -3.653
H11 -0.129 -1.635 2.204
H12 -0.538 0.038 2.643
H13 0.723 -0.849 3.531
H14 1.816 1.611 2.603
H15 2.776 0.195 3.081
H16 3.019 0.936 1.487
H17 -0.894 -0.787 0.435
H18 0.368 0.685 -1.994
H19 -2.332 -0.761 -1.649
H20 -0.934 0.727 -3.980

# CN(C)[C@@H](O)Cc1ccc([N+](=O)[O-])cc1

atom x y z
C1 2.018 2.817 0.326
N2 1.918 1.742 1.294
C3 1.354 2.211 2.549
C4 1.260 0.567 0.758
O5 1.550 -0.550 1.569
C6 -0.267 0.642 0.664
C7 -0.831 -0.438 -0.213
C8 -0.965 -1.746 0.260
C9 -1.453 -2.752 -0.560
C10 -1.806 -2.434 -1.863
N11 -2.321 -3.492 -2.739
O12 -2.419 -4.617 -2.272
O13 -2.619 -3.187 -3.884
C14 -1.687 -1.149 -2.367
C15 -1.196 -0.156 -1.529
H16 2.643 3.608 0.736
H17 2.484 2.449 -0.587
H18 1.045 3.259 0.067
H19 2.041 2.924 3.002
H20 0.384 2.710 2.418
H21 1.228 1.372 3.228
H22 1.666 0.426 -0.251
H23 2.503 -0.558 1.688
H24 -0.673 0.565 1.672
H25 -0.544 1.619 0.262
H26 -0.670 -1.974 1.274
H27 -1.562 -3.766 -0.211
H28 -1.977 -0.944 -3.385
H29 -1.104 0.855 -1.905